Enthalpies of homolysis (computed, isolated molecules, 298.15 K, machine-learned potential, ±2 kJ/mol):

CC(=O)CCN(C)C=CC1CO1:

bond: radicals formed | enthalpy of homolysis (kJ/mol)
- C-N: CC(=O)CC[N]C=CC1CO1 + methyl radical ([CH3]) | 281.3
- C-N: [CH2]CC(C)=O + C[N]C=CC1CO1 | 289.2
- C-C: [CH2]C(C)=O + [CH2]N(C)C=CC1CO1 | 316.8
- C-C: acetyl radical (C[C]=O) + [CH2]CN(C)C=CC1CO1 | 351.4
- C-C: methyl radical ([CH3]) + CN(C=CC1CO1)CC[C]=O | 357.3
- C-H: [CH2]N(C=CC1CO1)CCC(C)=O + hydrogen atom ([H]) | 382.2
- C-H: CC(=O)C[CH]N(C)C=CC1CO1 + hydrogen atom ([H]) | 384.3
- C-H: CC(=O)[CH]CN(C)C=CC1CO1 + hydrogen atom ([H]) | 390.7
- C-H: CC(=O)CCN(C)C=C[C]1CO1 + hydrogen atom ([H]) | 400.0
- C-H: [CH2]C(=O)CCN(C)C=CC1CO1 + hydrogen atom ([H]) | 403.6
- C-N: C[N]CCC(C)=O + [CH]=CC1CO1 | 405.5
- C-H: CC(=O)CCN(C)C=CC1[CH]O1 + hydrogen atom ([H]) | 429.5
- C-H: CC(=O)CCN(C)[C]=CC1CO1 + hydrogen atom ([H]) | 444.1
- C-C: [CH]=CN(C)CCC(C)=O + [CH]1CO1 | 457.3
- C-H: CC(=O)CCN(C)C=[C]C1CO1 + hydrogen atom ([H]) | 466.1

CC(=O)CCN(C)C=C[N+](=O)[O-]:

- C-N: CC(=O)CC[N]C=C[N+](=O)[O-] + methyl radical ([CH3]) | 315.0
- C-N: [CH2]CC(C)=O + C[N]C=C[N+](=O)[O-] | 318.2
- C-C: [CH2]C(C)=O + [CH2]N(C)C=C[N+](=O)[O-] | 319.6
- C-N: [CH]=CN(C)CCC(C)=O + O=[N+][O-] | 327.0
- C-C: acetyl radical (C[C]=O) + [CH2]CN(C)C=C[N+](=O)[O-] | 355.5
- C-C: methyl radical ([CH3]) + CN(C=C[N+](=O)[O-])CC[C]=O | 361.8
- C-H: [CH2]N(C=C[N+](=O)[O-])CCC(C)=O + hydrogen atom ([H]) | 386.4
- C-H: CC(=O)C[CH]N(C)C=C[N+](=O)[O-] + hydrogen atom ([H]) | 389.2
- C-H: CC(=O)[CH]CN(C)C=C[N+](=O)[O-] + hydrogen atom ([H]) | 394.8
- C-H: [CH2]C(=O)CCN(C)C=C[N+](=O)[O-] + hydrogen atom ([H]) | 403.6
- C-N: C[N]CCC(C)=O + [CH]=C[N+](=O)[O-] | 435.5
- C-H: CC(=O)CCN(C)[C]=C[N+](=O)[O-] + hydrogen atom ([H]) | 444.8
- C-H: CC(=O)CCN(C)C=[C][N+](=O)[O-] + hydrogen atom ([H]) | 486.8

CC(=O)NCN(C)C=CC(N)=O:

- C-N: [CH2]NC(C)=O + C[N]C=CC(N)=O | 288.9
- C-N: CC(=O)NC[N]C=CC(N)=O + methyl radical ([CH3]) | 312.4
- C-C: methyl radical ([CH3]) + CN(C=CC(N)=O)CN[C]=O | 371.4
- C-N: CC([NH])=O + [CH2]N(C)C=CC(N)=O | 375.4
- C-H: [CH2]N(C=CC(N)=O)CNC(C)=O + hydrogen atom ([H]) | 387.8
- C-H: CC(=O)N[CH]N(C)C=CC(N)=O + hydrogen atom ([H]) | 397.0
- C-N: CC(=O)NCN(C)C=C[C]=O + amino radical ([NH2]) | 410.8
- C-H: [CH2]C(=O)NCN(C)C=CC(N)=O + hydrogen atom ([H]) | 411.8
- C-N: acetyl radical (C[C]=O) + CN(C=CC(N)=O)C[NH] | 413.1
- C-N: C[N]CNC(C)=O + [CH]=CC(N)=O | 425.4
- C-H: CC(=O)NCN(C)[C]=CC(N)=O + hydrogen atom ([H]) | 428.3
- C-C: [CH]=CN(C)CNC(C)=O + N[C]=O | 436.0
- N-H: CC(=O)[N]CN(C)C=CC(N)=O + hydrogen atom ([H]) | 456.9
- N-H: CC(=O)NCN(C)C=CC([NH])=O + hydrogen atom ([H]) | 460.9
- C-H: CC(=O)NCN(C)C=[C]C(N)=O + hydrogen atom ([H]) | 461.2